Calculated conformers (gas phase, atoms numbered as in the SMILES, hydrogens last, from a machine-learned potential, ±0.004 eV):

**NN(/C=N\c1cc2ccccc2cn1)[C@@H]1CCCS1**

conformer: shape, energy above the lowest (eV)
1: H20-N1-N2-C3 -56°; N1-N2-C3-N4 -13°; C3-N4-C5-C6 141°; N1-N2-C15-C16 59°; hydrogen bond N1-H···N14 2.03 Å, 0.000
2: H20-N1-N2-C3 -57°; N1-N2-C3-N4 -12°; C3-N4-C5-C6 141°; N1-N2-C15-C16 52°; hydrogen bond N1-H···N14 2.01 Å, 0.001
3: H20-N1-N2-C3 61°; N1-N2-C3-N4 -5°; C3-N4-C5-C6 -136°; N1-N2-C15-C16 57°; hydrogen bond N1-H···N14 2.07 Å, 0.041
4: H20-N1-N2-C3 59°; N1-N2-C3-N4 -6°; C3-N4-C5-C6 -131°; N1-N2-C15-C16 58°; hydrogen bond N1-H···N14 2.13 Å, 0.042
5: H20-N1-N2-C3 -121°; N1-N2-C3-N4 -177°; C3-N4-C5-C6 -135°; N1-N2-C15-C16 68°, 0.047

**NN(/C=N/c1ncsn1)c1cnc(/C=N/O)o1**

1: H18-N1-N2-C3 -58°; N1-N2-C3-N4 1°; C3-N4-C5-N6 1°; N1-N2-C10-C11 0°; N12-C13-C14-N15 -179°, 0.000
2: H18-N1-N2-C3 123°; N1-N2-C3-N4 178°; C3-N4-C5-N6 -3°; N1-N2-C10-C11 -178°; N12-C13-C14-N15 -180°, 0.053
3: H18-N1-N2-C3 -58°; N1-N2-C3-N4 0°; C3-N4-C5-N6 2°; N1-N2-C10-C11 0°; N12-C13-C14-N15 -2°, 0.114

**NN(/C=N/c1ncsn1)c1cnc(/C=N\O)o1**

1: H18-N1-N2-C3 -55°; N1-N2-C3-N4 1°; C3-N4-C5-N6 -158°; N1-N2-C10-C11 1°; N12-C13-C14-N15 0°; hydrogen bond O16-H···N12 1.83 Å, 0.000
2: H18-N1-N2-C3 -60°; N1-N2-C3-N4 1°; C3-N4-C5-N6 2°; N1-N2-C10-C11 0°; N12-C13-C14-N15 179°, 0.030
3: H18-N1-N2-C3 121°; N1-N2-C3-N4 180°; C3-N4-C5-N6 0°; N1-N2-C10-C11 -179°; N12-C13-C14-N15 0°; hydrogen bond O16-H···N12 1.82 Å, 0.036
4: H18-N1-N2-C3 -59°; N1-N2-C3-N4 -1°; C3-N4-C5-N6 156°; N1-N2-C10-C11 -1°; N12-C13-C14-N15 180°, 0.049
5: H18-N1-N2-C3 -57°; N1-N2-C3-N4 0°; C3-N4-C5-N6 -5°; N1-N2-C10-C11 0°; N12-C13-C14-N15 -1°, 0.118